# Computed bonds broken and formed (isolated molecules, 298.15 K, bond dissociation enthalpies in kJ/mol, machine-learned potential, ±2 kJ/mol)

CC(C)(CN)C(N)=O + O (water) -> CC(C)(O)C(N)=O + CN (methylamine): ΔH 45.5 kJ/mol
  broken: C-C in CC(C)(CN)C(N)=O 318.6, O-H in O (water) 496.4
  formed: C-O in CC(C)(O)C(N)=O 381.7, C-H in CN (methylamine) 387.8

CC(C)(CN)CC#N + OO (hydrogen peroxide) -> CC(C)(CN)C(O)C#N + O (water): ΔH -264.8 kJ/mol
  broken: C-H in CC(C)(CN)CC#N 393.4, O-O in OO (hydrogen peroxide) 209.5
  formed: C-O in CC(C)(CN)C(O)C#N 371.3, H-O in O (water) 496.4